# Computed conformers (isolated molecules, atoms numbered as in the SMILES, hydrogens last, machine-learned potential, ±0.004 eV)

## CN(C)/C=N/Cc1ccc(C(F)(F)F)cc1

conformer: shape | ΔE (eV)
1: C1-N2-C4-N5 -159°; C4-N5-C6-C7 -129°; N5-C6-C7-C8 -3°; C9-C10-C11-F12 -112° | 0.000
2: C1-N2-C4-N5 -157°; C4-N5-C6-C7 -124°; N5-C6-C7-C8 -173°; C9-C10-C11-F12 165° | 0.000
3: C1-N2-C4-N5 9°; C4-N5-C6-C7 129°; N5-C6-C7-C8 -180°; C9-C10-C11-F12 23° | 0.001
4: C1-N2-C4-N5 -8°; C4-N5-C6-C7 113°; N5-C6-C7-C8 -3°; C9-C10-C11-F12 146° | 0.007

## CN(C)/C=N\Cc1ccc(C(F)(F)F)cc1

1: C1-N2-C4-N5 -162°; C4-N5-C6-C7 -96°; N5-C6-C7-C8 -2°; C9-C10-C11-F12 -109° | 0.000
2: C1-N2-C4-N5 -164°; C4-N5-C6-C7 -99°; N5-C6-C7-C8 -8°; C9-C10-C11-F12 -169° | 0.003
3: C1-N2-C4-N5 172°; C4-N5-C6-C7 -152°; N5-C6-C7-C8 175°; C9-C10-C11-F12 -72° | 0.014
4: C1-N2-C4-N5 -174°; C4-N5-C6-C7 -170°; N5-C6-C7-C8 180°; C9-C10-C11-F12 -87° | 0.021

## N#Cc1ccccc1NC(=O)c1cccc2c1OCC2

1: C7-C8-N9-C10 -2°; C8-N9-C10-O11 -1°; N9-C10-C12-C13 177° | 0.000
2: C7-C8-N9-C10 124°; C8-N9-C10-O11 4°; N9-C10-C12-C13 -172° | 0.250
3: C7-C8-N9-C10 -3°; C8-N9-C10-O11 5°; N9-C10-C12-C13 37° | 0.296

## C=Cn1cc(CCOC(C)=O)cn1

1: C1-C2-N3-C4 178°; C4-C5-C6-C7 88°; C5-C6-C7-O8 178°; C6-C7-O8-C9 81°; C7-O8-C9-C10 -179° | 0.000
2: C1-C2-N3-C4 1°; C4-C5-C6-C7 -88°; C5-C6-C7-O8 -177°; C6-C7-O8-C9 -81°; C7-O8-C9-C10 179° | 0.002
3: C1-C2-N3-C4 179°; C4-C5-C6-C7 103°; C5-C6-C7-O8 64°; C6-C7-O8-C9 -174°; C7-O8-C9-C10 179° | 0.014
4: C1-C2-N3-C4 180°; C4-C5-C6-C7 -85°; C5-C6-C7-O8 65°; C6-C7-O8-C9 -175°; C7-O8-C9-C10 179° | 0.019
5: C1-C2-N3-C4 -180°; C4-C5-C6-C7 95°; C5-C6-C7-O8 -59°; C6-C7-O8-C9 -80°; C7-O8-C9-C10 179° | 0.023